Computed bond dissociation enthalpies (isolated molecules, 298.15 K, some bonds left out, ±0.5 kcal/mol)

COC(=O)PCc1ccc(C)cc1:

bond,radicals formed,bond dissociation enthalpy (kcal/mol)
C-H,COC(=O)PCc1c[c]c(C)cc1 + [H],112.4
C-H,COC(=O)PCc1[c]cc(C)cc1 + [H],112.3
C-C,COC(=O)PCc1cc[c]cc1 + [CH3],103.4
C-C,[CH2]PC(=O)OC + Cc1cc[c]cc1,100.7
C-H,[CH2]OC(=O)PCc1ccc(C)cc1 + [H],99.5
C-O,C[O] + Cc1ccc(CP[C]=O)cc1,94.0
C-H,[CH2]c1ccc(CPC(=O)OC)cc1 + [H],90.2
C-H,COC(=O)P[CH]c1ccc(C)cc1 + [H],87.7
P-H,COC(=O)[P]Cc1ccc(C)cc1 + [H],81.0
C-P,CO[C]=O + Cc1ccc(C[PH])cc1,73.7
C-P,COC(=O)[PH] + [CH2]c1ccc(C)cc1,63.0

COCCPCc1ccccc1:

bond,radicals formed,bond dissociation enthalpy (kcal/mol)
C-H,COCCPCc1cc[c]cc1 + [H],113.0
C-H,COCCPCc1c[c]ccc1 + [H],112.5
C-H,COCCPCc1[c]cccc1 + [H],111.0
C-C,[CH2]PCCOC + [c]1ccccc1,98.9
C-H,COC[CH]PCc1ccccc1 + [H],96.3
C-H,[CH2]OCCPCc1ccccc1 + [H],96.2
C-H,CO[CH]CPCc1ccccc1 + [H],93.4
C-H,COCCP[CH]c1ccccc1 + [H],87.2
C-O,C[O] + [CH2]CPCc1ccccc1,83.9
C-O,[CH3] + [O]CCPCc1ccccc1,82.9
C-C,[CH2]OC + [CH2]PCc1ccccc1,82.1
P-H,COCC[P]Cc1ccccc1 + [H],80.2
C-P,[CH2]COC + [PH]Cc1ccccc1,73.2
C-P,COCC[PH] + [CH2]c1ccccc1,61.2

COCPCC1CO1:

bond,radicals formed,bond dissociation enthalpy (kcal/mol)
C-H,COCPCC1[CH]O1 + [H],103.8
C-H,COCPC[C]1CO1 + [H],101.6
C-H,[CH2]OCPCC1CO1 + [H],96.6
C-H,COCP[CH]C1CO1 + [H],94.8
C-C,[CH2]PCOC + [CH]1CO1,93.2
C-H,CO[CH]PCC1CO1 + [H],91.6
P-H,COC[P]CC1CO1 + [H],82.4
C-O,C[O] + [CH2]PCC1CO1,79.4
C-O,[CH3] + [O]CPCC1CO1,77.0
C-P,COC[PH] + [CH2]C1CO1,71.6
C-P,[CH2]OC + [PH]CC1CO1,68.1